A relaxed molecule, calculated positions (Å). Atoms in the order of the SMILES, hydrogens last

**C[S@@](=O)/C=N/CO**

Double bonds: S2=O3, C4=N5

Angles: C1–S2–O3 108°, C1–S2–C4 95°, O3–S2–C4 106°, S2–C4–N5 120°, C4–N5–C6 119°, N5–C6–O7 116°

C4=N5 E: S2 and C6 on opposite sides

atom x y z
C1 0.220 -2.342 0.449
S2 1.583 -1.206 0.157
O3 2.229 -1.586 -1.120
C4 0.538 0.214 -0.229
N5 -0.264 0.668 0.628
C6 -1.055 1.840 0.301
O7 -0.843 2.400 -0.969
H8 0.658 -3.292 0.743
H9 -0.342 -2.450 -0.477
H10 -0.397 -1.933 1.246
H11 0.725 0.613 -1.229
H12 -2.099 1.535 0.339
H13 -0.879 2.566 1.095
H14 -0.075 2.972 -0.935